Enthalpies of isomers of C8H9N3O2 (calculated, isolated molecules, 298.15 K, ±2 kJ/mol)

{"isomer": "CC(=O)Nc1nccc([C@H]2CO2)n1", "enthalpy_above_the_lowest_of_these_kj_per_mol": 117}
{"isomer": "NC(=O)[C@H](Cc1ccncc1)N=O", "enthalpy_above_the_lowest_of_these_kj_per_mol": 238}
{"isomer": "CC(=O)Nc1cncc(C(C)=O)n1", "enthalpy_above_the_lowest_of_these_kj_per_mol": 25}
{"isomer": "Nc1ccc(N2C[C@H]2[N+](=O)[O-])cc1", "enthalpy_above_the_lowest_of_these_kj_per_mol": 435}
{"isomer": "CC(=O)Nc1nccc(C(C)=O)n1", "enthalpy_above_the_lowest_of_these_kj_per_mol": 0}